# Conformers (calculated, gas phase, atoms numbered as in the SMILES, hydrogens last, ±0.4 kJ/mol)

## CCO[C@@H]1O[C@@H]2C[C@@H](C#N)CC[C@H]2[C@@H]1OC

| conformer | shape | ΔE (kJ/mol) |
| --- | --- | --- |
| 1 | C1-C2-O3-C4 -178°; C2-O3-C4-O5 -67°; C13-C14-O15-C16 -179°; O5 on C6 equatorial; C9 on C8 axial; C14 on C13 equatorial | 0.0 |
| 2 | C1-C2-O3-C4 -84°; C2-O3-C4-O5 -71°; C13-C14-O15-C16 -180°; O5 on C6 equatorial; C9 on C8 axial; C14 on C13 equatorial | 5.0 |
| 3 | C1-C2-O3-C4 -176°; C2-O3-C4-O5 56°; C13-C14-O15-C16 172°; O5 on C6 equatorial; C9 on C8 axial; C14 on C13 equatorial | 5.3 |
| 4 | C1-C2-O3-C4 97°; C2-O3-C4-O5 -67°; C13-C14-O15-C16 -180°; O5 on C6 equatorial; C9 on C8 axial; C14 on C13 equatorial | 5.6 |

## CCO[C@@H]1OC[C@@H]([C@@H](CO)OC(F)(F)F)CC[C@@H]1C

| conformer | shape | ΔE (kJ/mol) |
| --- | --- | --- |
| 1 | C1-C2-O3-C4 -177°; C2-O3-C4-O5 -64°; C6-C7-C8-C9 -176°; C7-C8-C9-O10 -176°; C8-C9-O10-H32 -58° | 0.0 |
| 2 | C1-C2-O3-C4 -177°; C2-O3-C4-O5 -67°; C6-C7-C8-C9 -55°; C7-C8-C9-O10 -53°; C8-C9-O10-H32 -81° | 9.3 |
| 3 | C1-C2-O3-C4 -83°; C2-O3-C4-O5 -68°; C6-C7-C8-C9 176°; C7-C8-C9-O10 52°; C8-C9-O10-H32 62° | 11.0 |
| 4 | C1-C2-O3-C4 -177°; C2-O3-C4-O5 -67°; C6-C7-C8-C9 -59°; C7-C8-C9-O10 69°; C8-C9-O10-H32 60° | 11.4 |
| 5 | C1-C2-O3-C4 85°; C2-O3-C4-O5 -75°; C6-C7-C8-C9 -176°; C7-C8-C9-O10 175°; C8-C9-O10-H32 54° | 14.1 |